One bond to hydrogen stretched or pressed, calculated positions (nm) and forces (kJ/mol/nm, ±9). Atoms in the order of the SMILES, hydrogens last

| molecule | bond | relaxed length (nm) | length (nm) | force on H, away from its neighbour (kJ/mol/nm) | energy above the relaxed shape (kJ/mol) |
| --- | --- | --- | --- | --- | --- |
| CS(=O)(=O)[C@H]1C(=O)NC(=O)[C@H]1c1ccco1 | C11–H22 | 0.1094 | 0.0963 | 5986 | 34.4 |

# CS(=O)(=O)[C@H]1C(=O)NC(=O)[C@H]1c1ccco1

25
positions, forces
C -0.0133 -0.0200 -0.3206 -11 -32 3
S -0.0538 -0.0127 -0.1492 54 59 -25
O -0.1127 0.1150 -0.1208 2 -5 -2
O -0.1210 -0.1340 -0.1150 -29 -44 19
C 0.1071 -0.0131 -0.0666 -79 38 -69
C 0.1844 0.1109 -0.1101 1 -33 -32
O 0.2373 0.1295 -0.2168 1 4 -1
N 0.1803 0.1997 -0.0056 -9 10 51
C 0.1173 0.1525 0.1089 -85 78 -31
O 0.0946 0.2178 0.2068 20 -19 -22
C 0.0923 0.0035 0.0866 -4481 2644 -2313
C -0.0296 -0.0480 0.1532 -125 43 -23
C -0.1452 0.0085 0.1954 0 -63 7
C -0.2243 -0.0988 0.2475 -34 33 15
C -0.1502 -0.2111 0.2329 -1 -21 3
O -0.0301 -0.1823 0.1763 30 23 -9
H 0.0465 0.0661 -0.3486 8 10 -1
H -0.1096 -0.0196 -0.3713 7 1 1
H 0.0393 -0.1130 -0.3403 -9 17 1
H 0.1582 -0.1043 -0.0965 8 1 17
H 0.2144 0.2941 -0.0134 7 15 -5
H 0.1682 -0.0408 0.1260 4708 -2790 2426
H -0.1706 0.1126 0.1890 -12 27 1
H -0.3231 -0.0925 0.2896 26 -6 -7
H -0.1670 -0.3144 0.2570 1 9 -3